## Bond dissociation enthalpies, calculated (gas phase, 298.15 K, ±2 kJ/mol)

### CC(C)(CC#N)C(=O)O

bond	radicals formed	bond dissociation enthalpy (kJ/mol)
C-C	[CH2]C(C)(C)C(=O)O + [C]#N	510.4
O-H	CC(C)(CC#N)C([O])=O + hydrogen atom ([H])	462.1
C-O	CC(C)([C]=O)CC#N + hydroxyl radical ([OH])	455.9
C-H	[CH2]C(C)(CC#N)C(=O)O + hydrogen atom ([H])	431.1
C-H	CC(C)([CH]C#N)C(=O)O + hydrogen atom ([H])	394.9
C-C	C[C](C)CC#N + O=[C]O	376.4
C-C	methyl radical ([CH3]) + C[C](CC#N)C(=O)O	345.2
C-C	C[C](C)C(=O)O + [CH2]C#N	307.1

### CC(C)(CC#N)C1CC1

bond	radicals formed	bond dissociation enthalpy (kJ/mol)
C-C	[CH2]C(C)(C)C1CC1 + [C]#N	515.5
C-H	CC(C)(CC#N)C1[CH]C1 + hydrogen atom ([H])	453.3
C-H	CC(C)(CC#N)[C]1CC1 + hydrogen atom ([H])	441.8
C-H	[CH2]C(C)(CC#N)C1CC1 + hydrogen atom ([H])	428.2
C-C	C[C](C)CC#N + [CH]1CC1	403.8
C-H	CC(C)([CH]C#N)C1CC1 + hydrogen atom ([H])	393.8
C-C	methyl radical ([CH3]) + C[C](CC#N)C1CC1	362.8
C-C	C[C](C)C1CC1 + [CH2]C#N	334.1